Geometry (computed, isolated molecules, Å, at the energy minimum)

N=C(F)C[SiH3], C2H6FNSi:

Rotational constants (GHz): 7.432, 2.317, 2.047

11
C2H6FNSi
N 0.748 1.405 -1.539
C -0.049 1.070 -0.634
F -1.386 1.297 -0.731
C 0.291 0.366 0.624
Si -0.164 -1.465 0.587
H 0.257 1.848 -2.312
H -0.237 0.834 1.455
H 1.362 0.455 0.790
H 0.541 -2.122 -0.527
H -1.618 -1.625 0.419
H 0.255 -2.064 1.867

N=C(N)CC(F)(F)F, C3H5F3N2:

Rotational constants (GHz): 3.622, 1.429, 1.279

13
C3H5F3N2
N -1.658 1.248 -0.469
C -0.933 0.380 0.119
N -1.511 -0.737 0.674
C 0.557 0.510 0.352
C 1.387 -0.470 -0.438
F 1.152 -0.389 -1.748
F 1.150 -1.742 -0.071
F 2.690 -0.247 -0.247
H -1.102 2.042 -0.766
H -2.461 -0.890 0.378
H -0.949 -1.565 0.746
H 0.793 0.353 1.404
H 0.885 1.506 0.066

N=C(N)C[C@H]1CO1, C4H8N2O:

Rotational constants (GHz): 6.338, 1.700, 1.454

15
C4H8N2O
N 1.201 -2.282 0.513
C 0.294 -1.383 0.456
N -0.603 -1.238 1.484
C 0.063 -0.426 -0.691
C 0.301 1.000 -0.277
C -0.520 2.093 -0.788
O -0.722 1.589 0.537
H 1.738 -2.292 -0.346
H -1.041 -0.339 1.587
H -0.353 -1.713 2.334
H -0.965 -0.522 -1.043
H 0.735 -0.681 -1.510
H 1.305 1.233 0.062
H -0.114 3.094 -0.832
H -1.317 1.867 -1.485

N=C(N)CC=O, C3H6N2O:

Rotational constants (GHz): 7.070, 2.649, 2.101

12
C3H6N2O
N 2.029 0.435 -0.070
C 0.883 -0.126 -0.037
N 0.749 -1.410 0.432
C -0.383 0.482 -0.597
C -1.630 0.392 0.246
O -1.807 -0.377 1.160
H 1.971 1.344 -0.516
H -0.117 -1.599 0.912
H 1.576 -1.744 0.902
H -0.628 -0.019 -1.541
H -0.214 1.531 -0.841
H -2.430 1.092 -0.049

N=C(N)C[SiH3], C2H8N2Si:

Rotational constants (GHz): 7.085, 2.346, 2.065

13
C2H8N2Si
N 1.365 1.332 0.914
C 0.705 0.246 0.785
N 0.109 -0.315 1.895
C 0.505 -0.529 -0.490
Si -1.092 -0.045 -1.357
H 1.795 1.590 0.032
H -0.703 -0.885 1.739
H 0.043 0.308 2.682
H 1.337 -0.337 -1.167
H 0.489 -1.601 -0.284
H -1.036 1.372 -1.759
H -1.287 -0.889 -2.551
H -2.230 -0.246 -0.437

N=C(N)Cc1ccc(C(F)(F)F)cc1, C9H9F3N2:

Rotational constants (GHz): 1.876, 0.297, 0.289

23
C9H9F3N2
N 2.801 -0.583 -2.720
C 1.613 -0.739 -2.278
N 0.547 -0.237 -2.988
C 1.224 -1.512 -1.035
C 0.370 -0.705 -0.090
C 0.873 0.471 0.473
C 0.098 1.230 1.335
C -1.198 0.819 1.641
C -2.008 1.625 2.612
F -3.316 1.370 2.511
F -1.842 2.940 2.426
F -1.655 1.368 3.880
C -1.714 -0.343 1.087
C -0.928 -1.099 0.222
H 3.464 -1.069 -2.126
H 0.804 0.410 -3.714
H -0.269 0.021 -2.461
H 2.137 -1.831 -0.533
H 0.682 -2.408 -1.342
H 1.876 0.793 0.225
H 0.491 2.140 1.765
H -2.720 -0.655 1.323
H -1.330 -2.005 -0.212